Bracelet cut from silicon carbide, C24H86Si24, heated, 1.5 ps at each temperature, calculated:

| temperature (K) | bonds left from before heating | pieces | outcome |
| --- | --- | --- | --- |
| 300 | 100% | 1 | holds its shape |
| 700 | 100% | 1 | holds its shape |
| 1100 | 100% | 1 | holds its shape |
| 1600 | 100% | 1 | bends but holds |
| 2200 | 100% | 1 | bends but holds |


Chain link cut from silicon carbide, C12H40Si12, heated, 1.5 ps at each temperature:

| temperature (K) | bonds left from before heating | pieces | outcome |
| --- | --- | --- | --- |
| 300 | 100% | 1 | holds its shape |
| 700 | 100% | 1 | holds its shape |
| 1100 | 100% | 1 | holds its shape |
| 1600 | 100% | 1 | bends but holds |
| 2200 | 100% | 1 | bends but holds |


Ladder cut from germanium, Ge27H40, heated, 1.5 ps at each temperature:

temperature (K)  bonds left from before heating  pieces  outcome
300              100%                            1       holds its shape
700              100%                            1       bends but holds
1100             100%                            1       bends but holds
1600             100%                            1       bends but holds
2200             97%                             1       bends but holds